# Bond dissociation enthalpy by substituent (calculated, isolated molecules, 298.15 K, ±0.5 kcal/mol)

substituent	molecule	product	bond dissociation enthalpy (kcal/mol)
vinyl	C=Cc1cscc1[N+](=O)[O-]	C=Cc1cs[c]c1[N+](=O)[O-] + [H]	120.3
nitro	O=[N+]([O-])c1cscc1[N+](=O)[O-]	O=[N+]([O-])c1[c]scc1[N+](=O)[O-] + [H]	120.9
isopropyl	CC(C)c1cscc1[N+](=O)[O-]	CC(C)c1cs[c]c1[N+](=O)[O-] + [H]	120.0
benzyl	O=[N+]([O-])c1cscc1Cc1ccccc1	O=[N+]([O-])c1[c]scc1Cc1ccccc1 + [H]	120.0
cyclopropyl	O=[N+]([O-])c1cscc1C1CC1	O=[N+]([O-])c1[c]scc1C1CC1 + [H]	120.1